# Bond lengths and angles of NC(=O)n1cnc(Cl)n1, calculated (gas phase, atoms numbered as in the SMILES, hydrogens last)

bond: length (Å)
N1-C2: 1.341
C2=O3: 1.205
C2-N4: 1.428
N4:C5: 1.350
C5:N6: 1.314
N6:C7: 1.360
C7-Cl8: 1.696
C7:N9: 1.315
N9:N4: 1.361

angle: value (degrees)
N1-C2-O3: 127.9
N1-C2-N4: 112.3
O3-C2-N4: 119.8
C2-N4-C5: 127.0
C2-N4-N9: 123.0
C5-N4-N9: 110.0
N4-C5-N6: 110.3
C5-N6-C7: 102.2
N6-C7-Cl8: 122.3
N6-C7-N9: 116.2
Cl8-C7-N9: 121.5
C7-N9-N4: 101.4